Bond dissociation enthalpies (calculated, isolated molecules, 298.15 K, some bonds left out, ±0.02 eV)

**CC(CCc1ccccc1)C(N)=O**

{"bond": "C-C", "radicals_formed": "[CH2]C(C)C(N)=O + [CH2]c1ccccc1", "bond_dissociation_enthalpy_ev": 3.446}
{"bond": "C-C", "radicals_formed": "[CH3] + NC(=O)[CH]CCc1ccccc1", "bond_dissociation_enthalpy_ev": 3.655}
{"bond": "C-C", "radicals_formed": "C[CH]C(N)=O + [CH2]Cc1ccccc1", "bond_dissociation_enthalpy_ev": 3.658}
{"bond": "C-C", "radicals_formed": "C[CH]CCc1ccccc1 + N[C]=O", "bond_dissociation_enthalpy_ev": 3.782}
{"bond": "C-H", "radicals_formed": "CC(C[CH]c1ccccc1)C(N)=O + [H]", "bond_dissociation_enthalpy_ev": 3.833}
{"bond": "C-H", "radicals_formed": "C[C](CCc1ccccc1)C(N)=O + [H]", "bond_dissociation_enthalpy_ev": 3.955}
{"bond": "C-N", "radicals_formed": "CC([C]=O)CCc1ccccc1 + [NH2]", "bond_dissociation_enthalpy_ev": 4.298}
{"bond": "C-H", "radicals_formed": "CC([CH]Cc1ccccc1)C(N)=O + [H]", "bond_dissociation_enthalpy_ev": 4.305}
{"bond": "C-H", "radicals_formed": "[CH2]C(CCc1ccccc1)C(N)=O + [H]", "bond_dissociation_enthalpy_ev": 4.429}
{"bond": "C-C", "radicals_formed": "[CH2]CC(C)C(N)=O + [c]1ccccc1", "bond_dissociation_enthalpy_ev": 4.518}
{"bond": "N-H", "radicals_formed": "CC(CCc1ccccc1)C([NH])=O + [H]", "bond_dissociation_enthalpy_ev": 4.858}
{"bond": "C-H", "radicals_formed": "CC(CCc1[c]cccc1)C(N)=O + [H]", "bond_dissociation_enthalpy_ev": 4.868}
{"bond": "C-H", "radicals_formed": "CC(CCc1c[c]ccc1)C(N)=O + [H]", "bond_dissociation_enthalpy_ev": 4.877}
{"bond": "C-H", "radicals_formed": "CC(CCc1cc[c]cc1)C(N)=O + [H]", "bond_dissociation_enthalpy_ev": 4.898}

**CC(CCc1ccccc1)C1CC1**

{"bond": "C-C", "radicals_formed": "[CH2]C(C)C1CC1 + [CH2]c1ccccc1", "bond_dissociation_enthalpy_ev": 3.364}
{"bond": "C-C", "radicals_formed": "[CH3] + [CH](CCc1ccccc1)C1CC1", "bond_dissociation_enthalpy_ev": 3.742}
{"bond": "C-C", "radicals_formed": "C[CH]C1CC1 + [CH2]Cc1ccccc1", "bond_dissociation_enthalpy_ev": 3.774}
{"bond": "C-H", "radicals_formed": "CC(C[CH]c1ccccc1)C1CC1 + [H]", "bond_dissociation_enthalpy_ev": 3.798}
{"bond": "C-H", "radicals_formed": "C[C](CCc1ccccc1)C1CC1 + [H]", "bond_dissociation_enthalpy_ev": 4.118}
{"bond": "C-C", "radicals_formed": "C[CH]CCc1ccccc1 + [CH]1CC1", "bond_dissociation_enthalpy_ev": 4.232}
{"bond": "C-H", "radicals_formed": "CC([CH]Cc1ccccc1)C1CC1 + [H]", "bond_dissociation_enthalpy_ev": 4.294}
{"bond": "C-H", "radicals_formed": "[CH2]C(CCc1ccccc1)C1CC1 + [H]", "bond_dissociation_enthalpy_ev": 4.402}
{"bond": "C-C", "radicals_formed": "[CH2]CC(C)C1CC1 + [c]1ccccc1", "bond_dissociation_enthalpy_ev": 4.456}
{"bond": "C-H", "radicals_formed": "CC(CCc1ccccc1)[C]1CC1 + [H]", "bond_dissociation_enthalpy_ev": 4.614}
{"bond": "C-H", "radicals_formed": "CC(CCc1ccccc1)C1[CH]C1 + [H]", "bond_dissociation_enthalpy_ev": 4.716}
{"bond": "C-H", "radicals_formed": "CC(CCc1c[c]ccc1)C1CC1 + [H]", "bond_dissociation_enthalpy_ev": 4.874}
{"bond": "C-H", "radicals_formed": "CC(CCc1[c]cccc1)C1CC1 + [H]", "bond_dissociation_enthalpy_ev": 4.874}
{"bond": "C-H", "radicals_formed": "CC(CCc1cc[c]cc1)C1CC1 + [H]", "bond_dissociation_enthalpy_ev": 4.894}

**CC(CCc1ccccc1)Cc1ccccc1**

{"bond": "C-C", "radicals_formed": "C[CH]CCc1ccccc1 + [CH2]c1ccccc1", "bond_dissociation_enthalpy_ev": 3.334}
{"bond": "C-C", "radicals_formed": "[CH2]C(C)Cc1ccccc1 + [CH2]c1ccccc1", "bond_dissociation_enthalpy_ev": 3.379}
{"bond": "C-H", "radicals_formed": "CC([CH]c1ccccc1)CCc1ccccc1 + [H]", "bond_dissociation_enthalpy_ev": 3.787}
{"bond": "C-H", "radicals_formed": "CC(C[CH]c1ccccc1)Cc1ccccc1 + [H]", "bond_dissociation_enthalpy_ev": 3.809}
{"bond": "C-C", "radicals_formed": "[CH3] + [CH](CCc1ccccc1)Cc1ccccc1", "bond_dissociation_enthalpy_ev": 3.813}
{"bond": "C-C", "radicals_formed": "C[CH]Cc1ccccc1 + [CH2]Cc1ccccc1", "bond_dissociation_enthalpy_ev": 3.879}
{"bond": "C-H", "radicals_formed": "C[C](CCc1ccccc1)Cc1ccccc1 + [H]", "bond_dissociation_enthalpy_ev": 4.198}
{"bond": "C-H", "radicals_formed": "CC([CH]Cc1ccccc1)Cc1ccccc1 + [H]", "bond_dissociation_enthalpy_ev": 4.258}
{"bond": "C-H", "radicals_formed": "[CH2]C(CCc1ccccc1)Cc1ccccc1 + [H]", "bond_dissociation_enthalpy_ev": 4.413}
{"bond": "C-C", "radicals_formed": "[CH2]CC(C)Cc1ccccc1 + [c]1ccccc1", "bond_dissociation_enthalpy_ev": 4.470}
{"bond": "C-C", "radicals_formed": "[CH2]C(C)CCc1ccccc1 + [c]1ccccc1", "bond_dissociation_enthalpy_ev": 4.493}
{"bond": "C-H", "radicals_formed": "CC(CCc1[c]cccc1)Cc1ccccc1 + [H]", "bond_dissociation_enthalpy_ev": 4.871}
{"bond": "C-H", "radicals_formed": "CC(CCc1ccccc1)Cc1c[c]ccc1 + [H]", "bond_dissociation_enthalpy_ev": 4.872}
{"bond": "C-H", "radicals_formed": "CC(CCc1c[c]ccc1)Cc1ccccc1 + [H]", "bond_dissociation_enthalpy_ev": 4.874}
{"bond": "C-H", "radicals_formed": "CC(CCc1ccccc1)Cc1[c]cccc1 + [H]", "bond_dissociation_enthalpy_ev": 4.877}
{"bond": "C-H", "radicals_formed": "CC(CCc1ccccc1)Cc1cc[c]cc1 + [H]", "bond_dissociation_enthalpy_ev": 4.892}
{"bond": "C-H", "radicals_formed": "CC(CCc1cc[c]cc1)Cc1ccccc1 + [H]", "bond_dissociation_enthalpy_ev": 4.893}

**CC(CCc1ccccc1)O[N+](=O)[O-]**

{"bond": "N-O", "radicals_formed": "CC([O])CCc1ccccc1 + O=[N+][O-]", "bond_dissociation_enthalpy_ev": 1.866}
{"bond": "C-C", "radicals_formed": "[CH2]C(C)O[N+](=O)[O-] + [CH2]c1ccccc1", "bond_dissociation_enthalpy_ev": 3.446}
{"bond": "C-O", "radicals_formed": "C[CH]CCc1ccccc1 + [O][N+](=O)[O-]", "bond_dissociation_enthalpy_ev": 3.719}
{"bond": "C-H", "radicals_formed": "CC(C[CH]c1ccccc1)O[N+](=O)[O-] + [H]", "bond_dissociation_enthalpy_ev": 3.874}
{"bond": "C-C", "radicals_formed": "[CH3] + O=[N+]([O-])O[CH]CCc1ccccc1", "bond_dissociation_enthalpy_ev": 3.948}
{"bond": "C-H", "radicals_formed": "CC([CH]Cc1ccccc1)O[N+](=O)[O-] + [H]", "bond_dissociation_enthalpy_ev": 4.323}
{"bond": "C-H", "radicals_formed": "[CH2]C(CCc1ccccc1)O[N+](=O)[O-] + [H]", "bond_dissociation_enthalpy_ev": 4.459}
{"bond": "C-C", "radicals_formed": "[CH2]CC(C)O[N+](=O)[O-] + [c]1ccccc1", "bond_dissociation_enthalpy_ev": 4.513}
{"bond": "C-H", "radicals_formed": "CC(CCc1[c]cccc1)O[N+](=O)[O-] + [H]", "bond_dissociation_enthalpy_ev": 4.871}
{"bond": "C-H", "radicals_formed": "CC(CCc1c[c]ccc1)O[N+](=O)[O-] + [H]", "bond_dissociation_enthalpy_ev": 4.880}
{"bond": "C-H", "radicals_formed": "CC(CCc1cc[c]cc1)O[N+](=O)[O-] + [H]", "bond_dissociation_enthalpy_ev": 4.901}

**CC(CCc1ccccc1)S(C)(=O)=O**

{"bond": "C-S", "radicals_formed": "CC(CCc1ccccc1)[S](=O)=O + [CH3]", "bond_dissociation_enthalpy_ev": 3.053}
{"bond": "C-S", "radicals_formed": "C[CH]CCc1ccccc1 + C[S](=O)=O", "bond_dissociation_enthalpy_ev": 3.129}
{"bond": "C-C", "radicals_formed": "[CH2]C(C)S(C)(=O)=O + [CH2]c1ccccc1", "bond_dissociation_enthalpy_ev": 3.349}
{"bond": "C-H", "radicals_formed": "CC(C[CH]c1ccccc1)S(C)(=O)=O + [H]", "bond_dissociation_enthalpy_ev": 3.816}
{"bond": "C-C", "radicals_formed": "[CH3] + CS(=O)(=O)[CH]CCc1ccccc1", "bond_dissociation_enthalpy_ev": 3.854}
{"bond": "C-C", "radicals_formed": "C[CH]S(C)(=O)=O + [CH2]Cc1ccccc1", "bond_dissociation_enthalpy_ev": 3.941}
{"bond": "C-H", "radicals_formed": "C[C](CCc1ccccc1)S(C)(=O)=O + [H]", "bond_dissociation_enthalpy_ev": 4.162}
{"bond": "C-H", "radicals_formed": "CC([CH]Cc1ccccc1)S(C)(=O)=O + [H]", "bond_dissociation_enthalpy_ev": 4.223}
{"bond": "C-H", "radicals_formed": "[CH2]C(CCc1ccccc1)S(C)(=O)=O + [H]", "bond_dissociation_enthalpy_ev": 4.411}
{"bond": "C-C", "radicals_formed": "[CH2]CC(C)S(C)(=O)=O + [c]1ccccc1", "bond_dissociation_enthalpy_ev": 4.500}
{"bond": "C-H", "radicals_formed": "[CH2]S(=O)(=O)C(C)CCc1ccccc1 + [H]", "bond_dissociation_enthalpy_ev": 4.519}
{"bond": "C-H", "radicals_formed": "CC(CCc1[c]cccc1)S(C)(=O)=O + [H]", "bond_dissociation_enthalpy_ev": 4.867}
{"bond": "C-H", "radicals_formed": "CC(CCc1c[c]ccc1)S(C)(=O)=O + [H]", "bond_dissociation_enthalpy_ev": 4.875}
{"bond": "C-H", "radicals_formed": "CC(CCc1cc[c]cc1)S(C)(=O)=O + [H]", "bond_dissociation_enthalpy_ev": 4.893}

**CC(CCc1ccccc1)[N+](=O)[O-]**

{"bond": "C-N", "radicals_formed": "C[CH]CCc1ccccc1 + O=[N+][O-]", "bond_dissociation_enthalpy_ev": 2.780}
{"bond": "C-C", "radicals_formed": "[CH2]C(C)[N+](=O)[O-] + [CH2]c1ccccc1", "bond_dissociation_enthalpy_ev": 3.477}
{"bond": "C-C", "radicals_formed": "C[CH][N+](=O)[O-] + [CH2]Cc1ccccc1", "bond_dissociation_enthalpy_ev": 3.840}
{"bond": "C-C", "radicals_formed": "[CH3] + O=[N+]([O-])[CH]CCc1ccccc1", "bond_dissociation_enthalpy_ev": 3.843}
{"bond": "C-H", "radicals_formed": "CC(C[CH]c1ccccc1)[N+](=O)[O-] + [H]", "bond_dissociation_enthalpy_ev": 3.880}
{"bond": "C-H", "radicals_formed": "C[C](CCc1ccccc1)[N+](=O)[O-] + [H]", "bond_dissociation_enthalpy_ev": 4.044}
{"bond": "C-H", "radicals_formed": "CC([CH]Cc1ccccc1)[N+](=O)[O-] + [H]", "bond_dissociation_enthalpy_ev": 4.331}
{"bond": "C-H", "radicals_formed": "[CH2]C(CCc1ccccc1)[N+](=O)[O-] + [H]", "bond_dissociation_enthalpy_ev": 4.471}
{"bond": "C-C", "radicals_formed": "[CH2]CC(C)[N+](=O)[O-] + [c]1ccccc1", "bond_dissociation_enthalpy_ev": 4.513}
{"bond": "C-H", "radicals_formed": "CC(CCc1[c]cccc1)[N+](=O)[O-] + [H]", "bond_dissociation_enthalpy_ev": 4.870}
{"bond": "C-H", "radicals_formed": "CC(CCc1c[c]ccc1)[N+](=O)[O-] + [H]", "bond_dissociation_enthalpy_ev": 4.881}
{"bond": "C-H", "radicals_formed": "CC(CCc1cc[c]cc1)[N+](=O)[O-] + [H]", "bond_dissociation_enthalpy_ev": 4.898}

**CC(CCl)C(C)(C)C**

{"bond": "C-C", "radicals_formed": "C[CH]CCl + C[C](C)C", "bond_dissociation_enthalpy_ev": 3.520}
{"bond": "C-Cl", "radicals_formed": "[CH2]C(C)C(C)(C)C + [Cl]", "bond_dissociation_enthalpy_ev": 3.657}
{"bond": "C-C", "radicals_formed": "C[C](C)C(C)CCl + [CH3]", "bond_dissociation_enthalpy_ev": 3.693}
{"bond": "C-C", "radicals_formed": "C[CH]C(C)(C)C + [CH2]Cl", "bond_dissociation_enthalpy_ev": 3.713}
{"bond": "C-C", "radicals_formed": "[CH3] + CC(C)(C)[CH]CCl", "bond_dissociation_enthalpy_ev": 3.723}
{"bond": "C-H", "radicals_formed": "C[C](CCl)C(C)(C)C + [H]", "bond_dissociation_enthalpy_ev": 4.074}
{"bond": "C-H", "radicals_formed": "CC([CH]Cl)C(C)(C)C + [H]", "bond_dissociation_enthalpy_ev": 4.212}
{"bond": "C-H", "radicals_formed": "[CH2]C(C)(C)C(C)CCl + [H]", "bond_dissociation_enthalpy_ev": 4.393}
{"bond": "C-H", "radicals_formed": "[CH2]C(CCl)C(C)(C)C + [H]", "bond_dissociation_enthalpy_ev": 4.396}

**CC(CCl)C(F)(F)F**

{"bond": "C-Cl", "radicals_formed": "[CH2]C(C)C(F)(F)F + [Cl]", "bond_dissociation_enthalpy_ev": 3.647}
{"bond": "C-C", "radicals_formed": "C[CH]C(F)(F)F + [CH2]Cl", "bond_dissociation_enthalpy_ev": 3.811}
{"bond": "C-C", "radicals_formed": "[CH3] + FC(F)(F)[CH]CCl", "bond_dissociation_enthalpy_ev": 4.007}
{"bond": "C-C", "radicals_formed": "C[CH]CCl + F[C](F)F", "bond_dissociation_enthalpy_ev": 4.212}
{"bond": "C-H", "radicals_formed": "CC([CH]Cl)C(F)(F)F + [H]", "bond_dissociation_enthalpy_ev": 4.265}
{"bond": "C-H", "radicals_formed": "C[C](CCl)C(F)(F)F + [H]", "bond_dissociation_enthalpy_ev": 4.280}
{"bond": "C-H", "radicals_formed": "[CH2]C(CCl)C(F)(F)F + [H]", "bond_dissociation_enthalpy_ev": 4.468}
{"bond": "C-F", "radicals_formed": "CC(CCl)[C](F)F + [F]", "bond_dissociation_enthalpy_ev": 5.525}